Conformers, computed (isolated molecules, atoms numbered as in the SMILES, hydrogens last, ±0.004 eV)

C#C[C@@H]1CCC[C@@H]2CC[C@H]21

conformer: shape | ΔE (eV)
1: C2 on C3 equatorial; C8 on C7 equatorial; C9 on C10 equatorial | 0.000
2: differs in other angles | 0.189

C#C[C@@H]1CCC[C@H]2CC[C@@H]21

1: C2 on C3 axial; C8 on C7 equatorial; C9 on C10 equatorial | 0.000
2: differs in other angles | 0.186